Geometry (calculated, isolated molecules, Å, at the energy minimum)

26
C7H14N2O3
H 0.4873 -2.7185 2.6752
N 0.6775 0.3268 1.9404
C 1.1617 1.1595 -0.3377
N -0.5279 -0.3261 -1.3432
H -0.4605 -1.8551 3.8760
O -1.1212 -0.9506 1.4377
C 0.8668 -0.1765 -1.0108
H -2.9445 0.9314 -2.9699
C 0.3397 -1.7500 3.1472
H -2.6543 -0.6985 -3.5588
H 3.0564 1.1996 -0.8036
H 1.5555 0.3646 2.4248
C -1.0223 0.1559 -2.5100
H 1.1671 -0.9894 -0.3506
O 2.5399 1.2513 0.0034
H 0.8764 1.9639 -1.0221
H -1.1415 -0.6493 -0.6104
C -2.5052 -0.0295 -2.7137
H -0.6752 1.3316 0.7602
H 0.6556 2.3198 1.3796
C 0.3939 1.3513 0.9573
H 1.2531 -1.4509 3.6556
H 1.4434 -0.2430 -1.9328
H -3.0043 -0.4404 -1.8391
C -0.1039 -0.7654 2.0967
O -0.3133 0.6875 -3.3515
SMILES: CC(=O)NCC(O)CNC(C)=O

42
C18H18N3O2P
C -1.0804 0.4188 3.6075
C 0.1526 0.4316 0.5081
C 1.0682 -1.5120 -0.9222
C -3.0974 0.9021 0.4409
H 4.6541 -4.4154 -2.1629
H 3.6513 -3.2159 -4.6239
P 2.6528 -3.1197 -2.4463
C 1.6085 2.1974 0.7132
C -2.0777 0.5014 1.3006
N -3.2018 0.7628 -0.9172
N 0.3920 1.6029 1.0028
H 1.7413 3.1752 1.1532
H -3.4161 1.6137 4.1830
C 3.0481 -0.5391 -1.3782
N 2.2648 -1.6576 -1.5711
H -1.4932 0.1079 4.5656
H 4.0291 -0.4627 -1.8108
O -1.0217 -0.2109 0.7332
C 2.5866 1.6404 -0.0497
H -0.0097 1.8820 2.9988
C -5.0634 1.8172 -0.2458
H 0.3269 -2.2902 -0.9487
C -4.2492 1.5617 0.9068
C 4.2335 -3.5559 -1.6398
H -6.0202 2.3083 -0.2706
C -3.3492 1.4129 3.1219
C 3.2899 -2.3982 -3.9996
O -0.2729 1.5560 3.8705
H -2.5237 0.3146 -1.5027
C -2.1938 0.7481 2.6533
H 4.9554 -2.7406 -1.6597
H 4.1039 -1.6926 -3.8386
C 2.3393 0.3446 -0.5873
H -0.4783 -0.4052 3.2148
H 2.4784 -1.9007 -4.5276
C -4.3938 1.3180 -1.3275
H -4.6684 1.3123 -2.3676
C 1.0834 -0.2784 -0.2996
H 4.0434 -3.8449 -0.6078
H 3.5101 2.1701 -0.2294
C -4.3665 1.8172 2.2823
H -5.2362 2.3228 2.6782
SMILES: CP(C)n1cc2ccnc(Oc3c(CO)ccc4cc[nH]c34)c2c1

13
C7H3N3
C 1.3940 -0.0623 -1.2430
C 1.1559 -0.6318 0.9209
C -3.1847 0.9976 -0.0389
H -4.2011 1.3049 -0.0131
H 2.0262 0.0024 -2.1179
C 0.0743 0.3567 -1.2791
N 1.9568 -0.5634 -0.1420
H -0.3719 0.7607 -2.1741
N 2.2184 -1.6046 3.0916
C 1.7469 -1.1734 2.1281
N -0.1197 -0.2652 1.0171
C -0.6622 0.2347 -0.1014
C -2.0327 0.6438 -0.0483
SMILES: C#Cc1ccnc(C#N)n1